Torsional energies, calculated (gas phase, the rest relaxed at each angle, atoms numbered as in the SMILES, hydrogens last, ±0.4 kJ/mol)

C#CCCC=N:

C2-C3-C4-C5 angle (degrees): energy (kJ/mol)
- -165: 1
- -150: 5
- -135: 10
- -120: 12
- -105: 11
- -90: 5
- -75: 1
- -60: 0
- -45: 3
- -30: 9
- -15: 15
- 0: 18
- 15: 15
- 30: 9
- 45: 3
- 60: 0
- 75: 1
- 90: 5
- 105: 11
- 120: 12
- 135: 10
- 150: 5
- 165: 1
- 180: 0

CC#CCC(=O)O:

C3-C4-C5-O6 angle (degrees): energy (kJ/mol)
- -165: 3
- -150: 2
- -135: 2
- -120: 2
- -105: 2
- -90: 2
- -75: 3
- -60: 4
- -45: 3
- -30: 2
- -15: 0
- 0: 0
- 15: 0
- 30: 2
- 45: 3
- 60: 4
- 75: 3
- 90: 2
- 105: 2
- 120: 2
- 135: 2
- 150: 2
- 165: 3
- 180: 3

C/C=C/CC(C)=O:

C2-C3-C4-C5 angle (degrees): energy (kJ/mol)
- -165: 10
- -150: 6
- -135: 2
- -120: 0
- -105: 0
- -90: 3
- -75: 5
- -60: 6
- -45: 5
- -30: 4
- -15: 4
- 0: 5
- 15: 4
- 30: 4
- 45: 5
- 60: 6
- 75: 5
- 90: 3
- 105: 0
- 120: 0
- 135: 2
- 150: 6
- 165: 10
- 180: 12

CS(=O)(=O)[C@@H]1C=CC1:

C1-S2-C5-C6 angle (degrees): energy (kJ/mol)
- -165: 4
- -150: 8
- -135: 12
- -120: 13
- -105: 9
- -90: 3
- -75: 0
- -60: 1
- -45: 4
- -30: 9
- -15: 12
- 0: 12
- 15: 8
- 30: 2
- 45: 0
- 60: 1
- 75: 6
- 90: 12
- 105: 17
- 120: 18
- 135: 13
- 150: 6
- 165: 1
- 180: 1